## Effects of one substituent (calculated, gas phase, 298.15 K, ±2 kJ/mol)

### Bond dissociation enthalpy

substituent	molecule	product	bond dissociation enthalpy (kJ/mol)
trimethylsilyl	C[Si](C)(C)C(O)Cl	C[Si](C)(C)C([O])Cl + [H]	385
4-methylphenyl	Cc1ccc(C(O)Cl)cc1	Cc1ccc(C([O])Cl)cc1 + [H]	445
formyl	O=CC(O)Cl	[O]C(Cl)C=O + [H]	447
4-pyridyl	OC(Cl)c1ccncc1	[O]C(Cl)c1ccncc1 + [H]	451
2-oxopropyl	CC(=O)CC(O)Cl	CC(=O)CC([O])Cl + [H]	452

### Proton affinity

substituent	molecule	product	proton affinity (kJ/mol)
trifluoromethyl	NC(C(=O)NCC=O)C(F)(F)F	NC(C(=[OH+])NCC=O)C(F)(F)F	888
methoxy	COC(N)C(=O)NCC=O	COC(N)C(=[OH+])NCC=O	915
acetoxy	CC(=O)OC(N)C(=O)NCC=O	CC(=O)OC(N)C(=[OH+])NCC=O	917
amino	NC(N)C(=O)NCC=O	NC(N)C(=[OH+])NCC=O	919
methyl	CC(N)C(=O)NCC=O	CC(N)C(=[OH+])NCC=O	924

substituent	molecule	product	proton affinity (kJ/mol)
formyl	CC(C)c1cc(C=O)[nH]n1	CC(C)c1cc(C=O)[nH][nH+]1	892
carbamoyl	CC(C)c1cc(C(N)=O)[nH]n1	CC(C)c1cc(C(N)=O)[nH][nH+]1	912
hydroxy	CC(C)c1cc(O)[nH]n1	CC(C)c1cc(O)[nH][nH+]1	935
acetoxy	CC(=O)Oc1cc(C(C)C)n[nH]1	CC(=O)Oc1cc(C(C)C)[nH+][nH]1	943
ethyl	CCc1cc(C(C)C)n[nH]1	CCc1cc(C(C)C)[nH+][nH]1	945